**Computed tautomeric equilibria (isolated molecules, 298.15 K, from a machine-learned potential, ±0.02 eV)**

tautomer A             tautomer B           ΔH (A to B) (eV)  ΔG (A to B) (eV)
CC(C)(C)CN=C(O)CBr     CC(C)(C)CNC(=O)CBr   -0.664            -0.665
CC(C)(C)CNC(O)=CBr     CC(C)(C)CNC(=O)CBr   -1.049            -1.055
O=C(O)C1CC(F)CC=C1O    O=C(O)C1CC(F)CCC1=O  -0.378            -0.375
O=C(O)C1=C(O)CCC(F)C1  O=C(O)C1CC(F)CCC1=O  0.153             0.139
OC1=CCC(F)CC1=C(O)O    O=C(O)C1CC(F)CCC1=O  -1.089            -1.074
C=CC=C(O)C=CC=CC       C=CCC=CC(=O)CC=C     0.176             0.153
C=CC=CC=C(O)C=CC       C=CCC=CC(=O)CC=C     0.168             0.151
C=CCC=CC(=O)C=CC       C=CCC=CC(=O)CC=C     0.171             0.174
CC=CC=CC(=O)C=CC       C=CCC=CC(=O)CC=C     0.487             0.490
N=c1ccnc(CN)[nH]1      NCc1nccc(N)n1        -0.434            -0.458
N=c1cc[nH]c(CN)n1      NCc1nccc(N)n1        -0.604            -0.619